## Calculated reaction enthalpies from bond strengths (isolated molecules, 298.15 K, bond dissociation enthalpies in kcal/mol, from a machine-learned potential, ±0.5 kcal/mol)

OB(O)CBr + F -> OB(O)CF + Br; broken C-Br in OB(O)CBr 67.8, F-H in F 136.3; formed C-F in OB(O)CF 106.4, Br-H in Br 87.2; ΔH 204.1 - 193.6 = 10.5 kcal/mol

N#Cc1cccc(NCN)c1 + O -> N#Cc1cccc(O)c1 + NCN; broken C-N in N#Cc1cccc(NCN)c1 101.5, O-H in O 118.6; formed C-O in N#Cc1cccc(O)c1 111.9, N-H in NCN 99.8; ΔH 220.1 - 211.7 = 8.4 kcal/mol